# Calculated bond dissociation enthalpies of NNc1cnccc1O (gas phase, 298.15 K, machine-learned potential, ±2 kJ/mol)

bond	radicals formed	bond dissociation enthalpy (kJ/mol)
N-N	[NH2] + [NH]c1cnccc1O	208.2
C-N	[NH]N + Oc1[c]cncc1	362.3
C-O	NNc1[c]ccnc1 + [OH]	480.2
N-H	[NH]Nc1cnccc1O + [H]	325.8
N-H	N[N]c1cnccc1O + [H]	309.8
C-H	NNc1[c]nccc1O + [H]	443.8
C-H	NNc1cn[c]cc1O + [H]	452.3
C-H	NNc1cnc[c]c1O + [H]	481.2
O-H	NNc1cnccc1[O] + [H]	349.6